Computed conformers (gas phase, atoms numbered as in the SMILES, hydrogens last, from a machine-learned potential, ±0.004 eV):

[C-]#[N+]CC(=C)C:

conformer,shape,energy above the lowest (eV)
1,N2-C3-C4-C5 0°,0.000
2,N2-C3-C4-C5 125°,0.016

[C-]#[N+]CC(=O)OC:

conformer,shape,energy above the lowest (eV)
1,N2-C3-C4-O5 0°; C3-C4-O6-C7 -180°,0.000
2,N2-C3-C4-O5 -180°; C3-C4-O6-C7 180°,0.007

[C-]#[N+]CCCO:

conformer,shape,energy above the lowest (eV)
1,N2-C3-C4-C5 63°; C3-C4-C5-O6 61°; C4-C5-O6-H13 -172°,0.000
2,N2-C3-C4-C5 178°; C3-C4-C5-O6 59°; C4-C5-O6-H13 179°,0.043
3,N2-C3-C4-C5 -66°; C3-C4-C5-O6 -60°; C4-C5-O6-H13 -74°,0.045
4,N2-C3-C4-C5 179°; C3-C4-C5-O6 -59°; C4-C5-O6-H13 -73°,0.059
5,N2-C3-C4-C5 62°; C3-C4-C5-O6 177°; C4-C5-O6-H13 173°,0.070

[C-]#[N+]CCN:

conformer,shape,energy above the lowest (eV)
1,N2-C3-C4-N5 64°; C3-C4-N5-H10 176°,0.000
2,N2-C3-C4-N5 60°; C3-C4-N5-H10 -59°,0.005
3,N2-C3-C4-N5 -179°; C3-C4-N5-H10 78°,0.040
4,N2-C3-C4-N5 -180°; C3-C4-N5-H10 -61°,0.050
5,N2-C3-C4-N5 -65°; C3-C4-N5-H10 166°,0.092

[C-]#[N+]CCc1ccccc1:

conformer,shape,energy above the lowest (eV)
1,N2-C3-C4-C5 180°; C3-C4-C5-C6 -90°,0.000
2,N2-C3-C4-C5 65°; C3-C4-C5-C6 87°,0.006

[C-]#[N+]COC:

conformer,shape,energy above the lowest (eV)
1,N2-C3-O4-C5 -67°,0.000
2,N2-C3-O4-C5 179°,0.119